Geometry, computed (isolated molecules, Å, at the energy minimum):

**C#C[C@H]1C[C@H]1CC, C7H10**

17
C#C[C@H]1C[C@H]1CC
C 0.0907 -1.2872 -0.6233
H 0.8247 0.4029 1.8812
H -1.4074 -0.1847 -1.8230
H 0.1282 2.1903 -0.5063
H -0.0004 -0.8206 -2.7984
C -0.8410 -1.5689 0.4350
H 0.5707 2.1476 1.9497
C 0.9066 1.3295 1.3143
C 0.5535 0.1376 -0.8635
C 0.0802 1.2446 0.0380
C -0.3775 -0.5092 -1.8366
C -1.6193 -1.7976 1.3284
H 1.9599 1.4935 1.0848
H 1.5874 0.2141 -1.1760
H -0.9685 1.0761 0.2883
H -2.3056 -2.0026 2.1113
H 0.8177 -2.0654 -0.8039

Rotational constants (GHz): 3.333, 2.375, 1.595

**C#C[C@H]1C[C@@H]1CC, C7H10**

17
C#C[C@H]1C[C@@H]1CC
H 1.3796 1.8042 -1.2290
H -0.3227 1.5526 -1.8422
H 2.0733 2.3017 3.1111
H -1.5343 -0.5332 -1.2417
C 0.4282 1.3118 -1.1040
H -1.1219 1.1946 0.4768
C -0.9314 -2.0896 0.1245
H 1.3635 -0.4669 -0.2198
C -0.6223 -1.0646 -0.9582
H -0.2646 -1.5685 -1.8588
C -0.0546 1.1179 0.3191
C 0.4039 -0.0595 -0.5113
C 1.4600 1.9659 2.3130
H -1.6731 -2.8126 -0.2114
C 0.7613 1.5833 1.4069
H -1.3133 -1.6003 1.0203
H -0.0316 -2.6369 0.4048

Rotational constants (GHz): 4.959, 1.595, 1.304

**C#C[C@H]1C[C@H]1CC(=O)O, C7H8O2**

17
C#C[C@H]1C[C@H]1CC(=O)O
H 1.0464 0.3291 -2.1287
H -0.5869 -1.8504 -0.6477
H 1.6899 -1.3360 0.4337
H 1.2880 0.3666 0.3889
H 0.5021 -0.4797 3.6118
H -0.6110 3.6032 0.3232
O 0.9942 -0.3453 2.7923
C -0.8344 1.5493 -0.6122
C -0.0946 -0.8894 -0.6759
H -1.9583 -0.0309 -1.4992
O -0.9140 -1.2051 1.9941
C -0.9589 0.2400 -1.1934
H -0.0766 -0.8855 -2.9001
C 0.1870 -0.7654 1.7959
C 0.8556 -0.6316 0.4542
C 0.1810 -0.3086 -2.0258
C -0.7094 2.6397 -0.1111

Rotational constants (GHz): 2.430, 1.200, 0.982